# Proton affinities, calculated (gas phase, 298.15 K, ±2 kJ/mol)

## CP(C)c1cc(-c2ccc([N+](=O)[O-])cc2)n[nH]1

ion formed: atom | proton affinity (kJ/mol)
C[PH+](C)c1cc(-c2ccc([N+](=O)[O-])cc2)n[nH]1: P | 901.9
CP(C)c1cc(-c2ccc([N+](=O)[O-])cc2)[nH+][nH]1: N | 898.7

## Nc1cc(O)cc(Cl)n1

Nc1cc(O)cc(Cl)[nH+]1: N | 931.0
[NH3+]c1cc(O)cc(Cl)n1: N | 856.8
Nc1cc([OH2+])cc(Cl)n1: O | 711.4

## OC([SiH3])S

OC([SiH3])[SH2+]: S | 778.0